Conformers (calculated, isolated molecules, atoms numbered as in the SMILES, hydrogens last, from a machine-learned potential, ±0.4 kJ/mol):

**C[Si](C)(C)/C(=C\c1ccc(Cl)cc1)C1CC1**

conformer	shape	energy above the lowest (kJ/mol)
1	C1-Si2-C5-C6 -95°; C5-C6-C7-C8 58°; Si2-C5-C14-C15 -153°	0.00
2	C1-Si2-C5-C6 -34°; C5-C6-C7-C8 -64°; Si2-C5-C14-C15 -157°	2.98
3	C1-Si2-C5-C6 148°; C5-C6-C7-C8 -111°; Si2-C5-C14-C15 -27°	10.52

**C[C@H]1C[C@@H](Br)OC1=O**

conformer	shape	energy above the lowest (kJ/mol)
1	differs in other angles	0.00
2	differs in other angles	3.72

15
C[C@H]1C[C@@H](Br)OC1=O conformer 1, 0.00 kJ/mol
C 0.36 1.29 1.10
C -0.54 0.16 0.59
C -0.74 0.12 -0.92
C 0.25 -0.94 -1.38
Br 1.96 -0.16 -1.93
O 0.45 -1.80 -0.29
C 0.09 -1.19 0.89
O 0.28 -1.71 1.94
H 0.53 1.18 2.17
H 1.33 1.28 0.59
H -0.11 2.25 0.91
H -1.49 0.20 1.13
H -1.74 -0.23 -1.16
H -0.58 1.08 -1.41
H -0.06 -1.53 -2.23

15
C[C@H]1C[C@@H](Br)OC1=O conformer 2, 3.72 kJ/mol
C 0.08 -0.08 -1.92
C -0.25 0.37 -0.51
C -0.58 -0.74 0.48
C -0.16 -0.11 1.80
Br 0.46 -1.41 3.09
O 0.89 0.79 1.51
C 0.91 1.07 0.16
O 1.73 1.79 -0.32
H 0.89 -0.81 -1.91
H 0.41 0.77 -2.52
H -0.79 -0.53 -2.40
H -1.06 1.10 -0.54
H 0.05 -1.61 0.29
H -1.62 -1.05 0.49
H -0.96 0.43 2.31

**CC(C)CNS(C)(=O)=O**

conformer	shape	energy above the lowest (kJ/mol)
1	C1-C2-C4-N5 177°; C2-C4-N5-S6 -81°; C4-N5-S6-C7 -100°	0.00
2	C1-C2-C4-N5 177°; C2-C4-N5-S6 -79°; C4-N5-S6-C7 104°	1.23
3	C1-C2-C4-N5 174°; C2-C4-N5-S6 166°; C4-N5-S6-C7 -93°	2.10
4	C1-C2-C4-N5 61°; C2-C4-N5-S6 138°; C4-N5-S6-C7 68°	3.03
5	C1-C2-C4-N5 -64°; C2-C4-N5-S6 163°; C4-N5-S6-C7 -92°	3.64

**CP(C)c1nnccc1Oc1cccc(COc2ncncn2)c1**

conformer	shape	energy above the lowest (kJ/mol)
1	C1-P2-C4-N5 -115°; C8-C9-O10-C11 -20°; C9-O10-C11-C12 123°; C14-C15-C16-O17 -74°; C15-C16-O17-C18 -77°	0.00
2	C1-P2-C4-N5 -72°; C8-C9-O10-C11 122°; C9-O10-C11-C12 -44°; C14-C15-C16-O17 153°; C15-C16-O17-C18 -69°	3.49
3	C1-P2-C4-N5 13°; C8-C9-O10-C11 20°; C9-O10-C11-C12 -121°; C14-C15-C16-O17 -68°; C15-C16-O17-C18 -78°	4.54
4	C1-P2-C4-N5 -114°; C8-C9-O10-C11 -11°; C9-O10-C11-C12 116°; C14-C15-C16-O17 -125°; C15-C16-O17-C18 -177°	6.08
5	C1-P2-C4-N5 -113°; C8-C9-O10-C11 -17°; C9-O10-C11-C12 126°; C14-C15-C16-O17 -131°; C15-C16-O17-C18 -175°	6.12

**CC(C)[C@H]1[C@H](S(N)(=O)=O)[C@H](B(O)O)CC[C@H]1F**

conformer	shape	energy above the lowest (kJ/mol)
1	C1-C2-C4-C5 -65°; C4-C5-S6-N7 83°; C5-S6-N7-H27 -114°; C5-C10-B11-O12 -98°; C10-B11-O12-H30 -178°; C2 on C4 equatorial; S6 on C5 equatorial; B11 on C10 axial; F17 on C16 axial; hydrogen bond O13-H···O9 2.09 Å	0.00
2	C1-C2-C4-C5 -58°; C4-C5-S6-N7 -171°; C5-S6-N7-H27 -140°; C5-C10-B11-O12 -78°; C10-B11-O12-H30 178°; C2 on C4 equatorial; S6 on C5 equatorial; B11 on C10 axial; F17 on C16 axial; hydrogen bond N7-H···O13 2.26 Å	7.49
3	C1-C2-C4-C5 -173°; C4-C5-S6-N7 77°; C5-S6-N7-H27 -68°; C5-C10-B11-O12 -138°; C10-B11-O12-H30 12°	11.98
4	C1-C2-C4-C5 -139°; C4-C5-S6-N7 -172°; C5-S6-N7-H27 67°; C5-C10-B11-O12 -77°; C10-B11-O12-H30 177°; C2 on C4 equatorial; S6 on C5 equatorial; B11 on C10 axial; F17 on C16 axial; hydrogen bond N7-H···O13 2.22 Å	19.53
5	C1-C2-C4-C5 77°; C4-C5-S6-N7 73°; C5-S6-N7-H27 -69°; C5-C10-B11-O12 58°; C10-B11-O12-H30 1°	37.91

**CC(C)[C@H]1[C@H](S(N)(=O)=O)[C@H](B(O)O)CC[C@@H]1F**

conformer	shape	energy above the lowest (kJ/mol)
1	C1-C2-C4-C5 73°; C4-C5-S6-N7 -84°; C5-S6-N7-H27 96°; C5-C10-B11-O12 76°; C10-B11-O12-H30 -11°; C2 on C4 axial; S6 on C5 axial; B11 on C10 equatorial; F17 on C16 axial	0.00
2	C1-C2-C4-C5 71°; C4-C5-S6-N7 75°; C5-S6-N7-H27 -69°; C5-C10-B11-O12 -136°; C10-B11-O12-H30 12°	0.53
3	C1-C2-C4-C5 72°; C4-C5-S6-N7 71°; C5-S6-N7-H27 107°; C5-C10-B11-O12 -136°; C10-B11-O12-H30 -179°	7.81
4	C1-C2-C4-C5 -66°; C4-C5-S6-N7 66°; C5-S6-N7-H27 -72°; C5-C10-B11-O12 55°; C10-B11-O12-H30 -177°	15.74
5	C1-C2-C4-C5 -168°; C4-C5-S6-N7 72°; C5-S6-N7-H27 -71°; C5-C10-B11-O12 -136°; C10-B11-O12-H30 180°	15.83